**Computed conformers (isolated molecules, atoms numbered as in the SMILES, hydrogens last, from a machine-learned potential, ±0.1 kcal/mol)**

**C[C@H](O)c1ncnc2nc(CCO)cnc12**

conformer: shape | energy above the lowest (kcal/mol)
1: C1-C2-O3-H21 -101°; C1-C2-C4-N5 104°; N9-C10-C11-C12 -11°; C10-C11-C12-O13 67°; C11-C12-O13-H27 -69°; hydrogen bond O3-H···N5 2.04 Å; hydrogen bond O13-H···N9 2.17 Å | 0.00
2: C1-C2-O3-H21 -66°; C1-C2-C4-N5 -97°; N9-C10-C11-C12 -16°; C10-C11-C12-O13 68°; C11-C12-O13-H27 -67°; hydrogen bond O3-H···N15 2.07 Å; hydrogen bond O13-H···N9 2.15 Å | 1.09
3: C1-C2-O3-H21 174°; C1-C2-C4-N5 -7°; N9-C10-C11-C12 13°; C10-C11-C12-O13 -67°; C11-C12-O13-H27 69°; hydrogen bond O3-H···N15 2.10 Å; hydrogen bond O13-H···N9 2.16 Å | 1.50
4: C1-C2-O3-H21 -102°; C1-C2-C4-N5 104°; N9-C10-C11-C12 -88°; C10-C11-C12-O13 -63°; C11-C12-O13-H27 175°; hydrogen bond O3-H···N5 2.03 Å | 1.54

**CC(=O)Nc1cncc([N+](=O)[O-])c1**

1: C1-C2-N4-C5 178°; C2-N4-C5-C6 -179°; C8-C9-N10-O11 -179° | 0.00
2: C1-C2-N4-C5 -179°; C2-N4-C5-C6 0°; C8-C9-N10-O11 -180° | 0.54
3: C1-C2-N4-C5 -2°; C2-N4-C5-C6 -178°; C8-C9-N10-O11 179° | 3.86
4: C1-C2-N4-C5 2°; C2-N4-C5-C6 -2°; C8-C9-N10-O11 179° | 4.85